## Computed conformers (gas phase, atoms numbered as in the SMILES, hydrogens last, from a machine-learned potential, ±0.004 eV)

### C[C@H](c1ncncn1)[C@@H](CO)c1nnn[nH]1

conformer,shape,relative energy (eV)
1,C1-C2-C3-N4 -90°; C1-C2-C9-C10 -88°; C2-C9-C10-O11 63°; C9-C10-O11-H26 69°; C2-C9-C12-N13 -114°; hydrogen bond O11-H···N13 2.12 Å; hydrogen bond N16-H···N4 2.13 Å,0.000
2,C1-C2-C3-N4 -80°; C1-C2-C9-C10 -85°; C2-C9-C10-O11 -176°; C9-C10-O11-H26 -69°; C2-C9-C12-N13 -123°; hydrogen bond O11-H···N13 2.11 Å; hydrogen bond N16-H···N4 2.06 Å,0.011
3,C1-C2-C3-N4 -80°; C1-C2-C9-C10 47°; C2-C9-C10-O11 77°; C9-C10-O11-H26 -49°; C2-C9-C12-N13 64°; hydrogen bond O11-H···N4 1.86 Å; hydrogen bond N16-H···O11 2.11 Å,0.057
4,C1-C2-C3-N4 -34°; C1-C2-C9-C10 76°; C2-C9-C10-O11 -163°; C9-C10-O11-H26 -50°; C2-C9-C12-N13 170°; hydrogen bond O11-H···N13 2.12 Å; hydrogen bond N16-H···N8 2.05 Å,0.095
5,C1-C2-C3-N4 97°; C1-C2-C9-C10 178°; C2-C9-C10-O11 60°; C9-C10-O11-H26 -173°; C2-C9-C12-N13 101°; hydrogen bond N16-H···O11 2.21 Å,0.109

### C[C@H](c1ncnnc1N(C)O)[C@]12CCCC[C@H]1NCCC2

conformer,shape,relative energy (eV)
1,C1-C2-C3-N4 -86°; N7-C8-N9-C10 0°; C8-N9-O11-H30 -136°; C1-C2-C12-C13 -76°; C2 on C12 axial; C21 on C12 equatorial; N18 on C17 axial; C2 on C12 equatorial; C13 on C12 axial; C16 on C17 equatorial,0.000
2,C1-C2-C3-N4 -48°; N7-C8-N9-C10 -62°; C8-N9-O11-H30 -55°; C1-C2-C12-C13 -54°; C2 on C12 axial; C21 on C12 equatorial; N18 on C17 axial; C2 on C12 equatorial; C13 on C12 axial; C16 on C17 equatorial,0.027
3,C1-C2-C3-N4 -40°; N7-C8-N9-C10 101°; C8-N9-O11-H30 26°; C1-C2-C12-C13 160°; C2 on C12 axial; C21 on C12 equatorial; N18 on C17 axial; C2 on C12 equatorial; C13 on C12 axial; C16 on C17 equatorial; hydrogen bond O11-H···N7 1.95 Å,0.057
4,C1-C2-C3-N4 -68°; N7-C8-N9-C10 4°; C8-N9-O11-H30 126°; C1-C2-C12-C13 45°,0.065
5,C1-C2-C3-N4 -64°; N7-C8-N9-C10 2°; C8-N9-O11-H30 133°; C1-C2-C12-C13 40°; C2 on C12 axial; C21 on C12 equatorial; N18 on C17 axial; C2 on C12 equatorial; C13 on C12 axial; C16 on C17 equatorial,0.119

### C[C@H](c1ncnnc1N(C)O)[C@]12CCCC[C@@H]1NCCC2

conformer,shape,relative energy (eV)
1,C1-C2-C3-N4 -71°; N7-C8-N9-C10 6°; C8-N9-O11-H30 -93°; C1-C2-C12-C13 13°; C2 on C12 axial; C21 on C12 equatorial; N18 on C17 equatorial; C2 on C12 axial; C13 on C12 equatorial; C16 on C17 equatorial; hydrogen bond O11-H···N18 1.95 Å,0.000
2,C1-C2-C3-N4 -46°; N7-C8-N9-C10 -3°; C8-N9-O11-H30 135°; C1-C2-C12-C13 -48°; C2 on C12 axial; C21 on C12 equatorial; N18 on C17 equatorial; C2 on C12 axial; C13 on C12 equatorial; C16 on C17 equatorial,0.091
3,C1-C2-C3-N4 -55°; N7-C8-N9-C10 104°; C8-N9-O11-H30 21°; C1-C2-C12-C13 -60°; hydrogen bond O11-H···N7 1.91 Å,0.152
4,C1-C2-C3-N4 -50°; N7-C8-N9-C10 -10°; C8-N9-O11-H30 35°; C1-C2-C12-C13 -40°; hydrogen bond O11-H···N18 1.78 Å,0.153
5,C1-C2-C3-N4 -54°; N7-C8-N9-C10 95°; C8-N9-O11-H30 -114°; C1-C2-C12-C13 81°; C2 on C12 axial; C21 on C12 equatorial; N18 on C17 equatorial; C2 on C12 axial; C13 on C12 equatorial; C16 on C17 equatorial,0.282

### C[C@H](c1ncnnc1N(C)O)[C@@]12CCCC[C@H]1NCCC2

conformer,shape,relative energy (eV)
1,C1-C2-C3-N4 -43°; N7-C8-N9-C10 15°; C8-N9-O11-H30 98°; C1-C2-C12-C13 64°; hydrogen bond O11-H···N18 1.79 Å,0.000
2,C1-C2-C3-N4 -63°; N7-C8-N9-C10 10°; C8-N9-O11-H30 -92°; C1-C2-C12-C13 63°; hydrogen bond O11-H···N18 1.82 Å,0.042
3,C1-C2-C3-N4 -71°; N7-C8-N9-C10 -2°; C8-N9-O11-H30 -68°; C1-C2-C12-C13 168°; C2 on C12 axial; C21 on C12 equatorial; N18 on C17 equatorial; C2 on C12 axial; C13 on C12 equatorial; C16 on C17 equatorial,0.100
4,C1-C2-C3-N4 -55°; N7-C8-N9-C10 0°; C8-N9-O11-H30 133°; C1-C2-C12-C13 -162°; C2 on C12 axial; C21 on C12 equatorial; N18 on C17 equatorial; C2 on C12 axial; C13 on C12 equatorial; C16 on C17 equatorial,0.116
5,C1-C2-C3-N4 -52°; N7-C8-N9-C10 -9°; C8-N9-O11-H30 -67°; C1-C2-C12-C13 30°; C2 on C12 axial; C21 on C12 equatorial; N18 on C17 equatorial; C2 on C12 axial; C13 on C12 equatorial; C16 on C17 equatorial,0.178

### C[C@H](c1ncnnc1N(C)O)[C@@]12CCCC[C@@H]1NCCC2

conformer,shape,relative energy (eV)
1,C1-C2-C3-N4 -84°; N7-C8-N9-C10 -103°; C8-N9-O11-H30 -26°; C1-C2-C12-C13 43°; C2 on C12 equatorial; C21 on C12 axial; N18 on C17 equatorial; C2 on C12 axial; C13 on C12 equatorial; C16 on C17 axial; hydrogen bond O11-H···N7 1.95 Å,0.000
2,C1-C2-C3-N4 135°; N7-C8-N9-C10 -75°; C8-N9-O11-H30 -47°; C1-C2-C12-C13 -168°; C2 on C12 axial; C21 on C12 equatorial; N18 on C17 axial; C2 on C12 equatorial; C13 on C12 axial; C16 on C17 equatorial,0.173
3,C1-C2-C3-N4 -69°; N7-C8-N9-C10 2°; C8-N9-O11-H30 132°; C1-C2-C12-C13 167°,0.234
4,C1-C2-C3-N4 -58°; N7-C8-N9-C10 107°; C8-N9-O11-H30 20°; C1-C2-C12-C13 -42°; C2 on C12 axial; C21 on C12 equatorial; N18 on C17 axial; C2 on C12 equatorial; C13 on C12 axial; C16 on C17 equatorial; hydrogen bond O11-H···N7 1.92 Å,0.252
5,C1-C2-C3-N4 -43°; N7-C8-N9-C10 0°; C8-N9-O11-H30 135°; C1-C2-C12-C13 37°,0.334

### C[C@H](c1ncno1)[C@@]1(C[C@H](O)c2nncs2)CCCCC[C@H]1C#N

conformer,shape,relative energy (eV)
1,C1-C2-C3-N4 -55°; C1-C2-C8-C9 53°; C2-C8-C9-C10 170°; C8-C9-C10-O11 -159°; C9-C10-O11-H33 178°,0.000
2,C1-C2-C3-N4 -52°; C1-C2-C8-C9 53°; C2-C8-C9-C10 -171°; C8-C9-C10-O11 -70°; C9-C10-O11-H33 -45°,0.003
3,C1-C2-C3-N4 -46°; C1-C2-C8-C9 60°; C2-C8-C9-C10 175°; C8-C9-C10-O11 49°; C9-C10-O11-H33 66°,0.020
4,C1-C2-C3-N4 -74°; C1-C2-C8-C9 -46°; C2-C8-C9-C10 -57°; C8-C9-C10-O11 -82°; C9-C10-O11-H33 175°,0.068